Geometry, computed (gas phase, Å, at the energy minimum)

C=Cc1cccc(/C=C\C(F)(F)F)c1, C11H9F3

Rotational constants (GHz): 1.065, 0.485, 0.365

23
C=Cc1cccc(/C=C\C(F)(F)F)c1 C11H9F3
C -0.846 -0.599 0.602
F 0.040 2.936 3.107
H 1.555 -0.639 -3.312
H -1.508 -1.075 2.602
C -1.911 -1.250 -0.032
C 0.292 -0.284 -0.135
C 0.371 -0.570 -1.500
H -0.664 0.730 3.824
H -2.675 -2.033 -1.873
F -0.250 2.344 1.060
H 2.644 0.957 -0.930
C -0.505 0.709 2.756
H 3.416 0.696 -2.583
C 1.555 -0.239 -2.304
C -1.847 -1.538 -1.386
H 1.138 0.165 0.363
F 1.526 1.738 2.115
C -0.713 -1.200 -2.115
H -0.661 -1.432 -3.171
C 0.198 1.924 2.244
H -2.788 -1.521 0.542
C -0.959 -0.326 2.042
C 2.591 0.509 -1.913

C=Cc1cccc(/C=C/CN)c1, C11H13N

Rotational constants (GHz): 2.017, 0.403, 0.344

25
C=Cc1cccc(/C=C/CN)c1 C11H13N
H -2.502 1.135 -0.860
H -2.369 -0.550 0.468
C -0.272 -0.267 0.051
C 3.736 -1.753 1.158
H -2.287 2.020 -3.242
H 3.770 -1.093 0.302
H 0.301 -2.911 2.829
C -1.566 1.354 -1.360
H 1.853 -0.230 -0.124
H -1.994 -2.215 2.234
C 2.591 -2.084 1.761
H 4.678 -2.145 1.512
C -0.430 0.750 -0.996
C 0.143 -2.174 2.053
H -2.361 4.288 -2.656
H 0.485 1.029 -1.510
C 1.244 -1.632 1.391
H -1.634 4.022 -1.225
H -0.641 2.523 -2.872
C -1.639 2.382 -2.442
C -1.150 -1.780 1.718
C 1.014 -0.677 0.395
C -1.360 -0.839 0.724
H 2.631 -2.760 2.607
N -2.242 3.608 -1.918